## Reaction energies (calculated, gas phase, 298.15 K, machine-learned potential, ±0.6 kcal/mol)

| reaction | reaction enthalpy (kcal/mol) |
| --- | --- |
| CSc1ccnc(O)c1 + nitric acid (O[N+](=O)[O-]) ⇌ CSc1cc(O)ncc1[N+](=O)[O-] + water (O) | -21.6 |
| NCc1ccnc(O)c1 + chlorine (ClCl) ⇌ NCc1cc(O)ncc1Cl + hydrogen chloride (Cl) | -28.6 |
| O=Cc1ccnc(O)c1 + hydrogen peroxide (OO) ⇌ O=C(O)c1ccnc(O)c1 + water (O) | -87.2 |